Vibrations (computed, gas phase, harmonic)

C=C[C@@H]1NC(=O)[C@@H]1c1ccc([N+](=O)[O-])cc1, C11H10N2O3

Frequencies (harmonic, cm-1): 19, 46, 52, 56, 82, 113, 148, 210, 280, 295, 324, 336, 365, 416, 431, 451, 509, 512, 536, 616, 638, 691, 718, 726, 755, 794, 807, 853, 867, 876, 919, 954, 963, 986, 994, 1004, 1019, 1037, 1042, 1122, 1133, 1137, 1188, 1200, 1204, 1232, 1278, 1315, 1321, 1338, 1346, 1359, 1384, 1387, 1442, 1471, 1538, 1584, 1650, 1653, 1694, 1851, 3065, 3085, 3145, 3161, 3185, 3204, 3235, 3235, 3242, 3619
Zero-point energy: 5.359 eV
Entropy at 298.15 K (vibrations below 60 cm^-1 counted as 60): 500.7 J/(mol K)
Rotational constants (GHz): 1.037, 0.296, 0.251

C=CC[C@@H]1C(=O)N[C@@H]1COC, C8H13NO2

Frequencies (harmonic, cm-1): 45, 74, 82, 101, 116, 128, 176, 225, 233, 280, 358, 404, 453, 481, 530, 555, 622, 675, 752, 851, 904, 933, 939, 959, 963, 1012, 1028, 1069, 1082, 1126, 1161, 1173, 1186, 1192, 1208, 1229, 1243, 1267, 1290, 1328, 1334, 1376, 1386, 1411, 1445, 1457, 1482, 1483, 1500, 1510, 1524, 1693, 1848, 2991, 3001, 3030, 3037, 3058, 3061, 3072, 3091, 3144, 3146, 3155, 3238, 3626
Zero-point energy: 5.550 eV
Entropy at 298.15 K (vibrations below 60 cm^-1 counted as 60): 454.9 J/(mol K)
Rotational constants (GHz): 1.189, 0.866, 0.559

C=CC[C@@H]1C(=O)N[C@H]1COC, C8H13NO2

Frequencies (harmonic, cm-1): 37, 67, 74, 95, 104, 115, 152, 230, 272, 302, 341, 363, 406, 438, 519, 583, 642, 703, 730, 872, 912, 939, 947, 960, 982, 1017, 1031, 1077, 1097, 1118, 1149, 1173, 1184, 1192, 1212, 1229, 1247, 1267, 1287, 1308, 1328, 1365, 1384, 1390, 1446, 1460, 1482, 1491, 1501, 1508, 1522, 1694, 1850, 2975, 2999, 3017, 3037, 3057, 3069, 3072, 3088, 3139, 3144, 3147, 3237, 3631
Zero-point energy: 5.543 eV
Entropy at 298.15 K (vibrations below 60 cm^-1 counted as 60): 460.8 J/(mol K)
Rotational constants (GHz): 1.215, 0.755, 0.500

C=CC[C@@H]1C(=O)N[C@H]1SC, C7H11NOS

Frequencies (harmonic, cm-1): 52, 69, 74, 88, 145, 167, 206, 215, 268, 352, 409, 413, 470, 524, 633, 690, 739, 758, 796, 867, 911, 944, 954, 966, 976, 988, 1026, 1040, 1093, 1150, 1167, 1199, 1238, 1281, 1299, 1321, 1330, 1358, 1365, 1386, 1459, 1479, 1485, 1494, 1695, 1849, 3038, 3051, 3078, 3086, 3108, 3140, 3142, 3151, 3153, 3235, 3615
Zero-point energy: 4.661 eV
Entropy at 298.15 K (vibrations below 60 cm^-1 counted as 60): 443.2 J/(mol K)
Rotational constants (GHz): 1.636, 0.810, 0.640

C=CC[C@@H]1C(=O)N[C@H]1c1ccc([N+](=O)[O-])cc1, C12H12N2O3

Frequencies (harmonic, cm-1): 22, 38, 51, 55, 71, 81, 119, 170, 183, 246, 271, 283, 319, 358, 409, 419, 446, 479, 496, 528, 558, 632, 642, 678, 703, 713, 756, 765, 819, 856, 865, 878, 906, 940, 941, 960, 987, 999, 1002, 1016, 1027, 1035, 1110, 1121, 1132, 1134, 1180, 1194, 1196, 1232, 1240, 1275, 1303, 1316, 1328, 1342, 1366, 1384, 1386, 1390, 1453, 1460, 1489, 1535, 1586, 1651, 1656, 1693, 1859, 3036, 3054, 3078, 3092, 3139, 3148, 3185, 3199, 3234, 3235, 3235, 3609
Zero-point energy: 6.136 eV
Entropy at 298.15 K (vibrations below 60 cm^-1 counted as 60): 528.4 J/(mol K)
Rotational constants (GHz): 0.870, 0.240, 0.198